**Computed conformers (isolated molecules, atoms numbered as in the SMILES, hydrogens last, ±0.4 kJ/mol)**

C=C[C@@H]1C[C@@H]1/C=C\CN:

| conformer | shape | energy above the lowest (kJ/mol) |
| --- | --- | --- |
| 1 | C1-C2-C3-C4 -151°; C4-C5-C6-C7 -148°; C6-C7-C8-N9 116°; C7-C8-N9-H21 -59° | 0.00 |
| 2 | C1-C2-C3-C4 -150°; C4-C5-C6-C7 -145°; C6-C7-C8-N9 124°; C7-C8-N9-H21 -71° | 0.01 |
| 3 | C1-C2-C3-C4 -148°; C4-C5-C6-C7 -147°; C6-C7-C8-N9 -127°; C7-C8-N9-H21 64° | 4.46 |
| 4 | C1-C2-C3-C4 -150°; C4-C5-C6-C7 149°; C6-C7-C8-N9 66°; C7-C8-N9-H21 50° | 5.47 |

C=CCCC#CCC(C)=O:

| conformer | shape | energy above the lowest (kJ/mol) |
| --- | --- | --- |
| 1 | C1-C2-C3-C4 121°; C2-C3-C4-C5 -64°; C6-C7-C8-C9 44° | 0.00 |
| 2 | C1-C2-C3-C4 117°; C2-C3-C4-C5 -64°; C6-C7-C8-C9 -45° | 0.82 |
| 3 | C1-C2-C3-C4 118°; C2-C3-C4-C5 61°; C6-C7-C8-C9 42° | 1.69 |
| 4 | C1-C2-C3-C4 119°; C2-C3-C4-C5 61°; C6-C7-C8-C9 -45° | 2.03 |
| 5 | C1-C2-C3-C4 118°; C2-C3-C4-C5 178°; C6-C7-C8-C9 -39° | 2.53 |